**Computed conformers (gas phase, atoms numbered as in the SMILES, hydrogens last, ±0.1 kcal/mol)**

**NC(=O)[C@@]12C[C@@H](/N=C/c3ccccc3)CC[C@H]1COCN2**

conformer	shape	relative energy (kcal/mol)
1	H22-N1-C2-O3 -166°; N1-C2-C4-C5 72°; C5-C6-N7-C8 126°; N7-C8-C9-C10 176°; C2 on C4 axial; N21 on C4 equatorial; N7 on C6 axial; C18 on C17 equatorial; C2 on C4 axial; C5 on C4 equatorial; C16 on C17 equatorial	0.00
2	H22-N1-C2-O3 -4°; N1-C2-C4-C5 79°; C5-C6-N7-C8 -120°; N7-C8-C9-C10 -179°	1.51
3	H22-N1-C2-O3 -171°; N1-C2-C4-C5 80°; C5-C6-N7-C8 116°; N7-C8-C9-C10 178°	3.25
4	H22-N1-C2-O3 -5°; N1-C2-C4-C5 80°; C5-C6-N7-C8 67°; N7-C8-C9-C10 -1°	4.41
5	H22-N1-C2-O3 156°; N1-C2-C4-C5 17°; C5-C6-N7-C8 -125°; N7-C8-C9-C10 3°; hydrogen bond N1-H···N7 2.25 Å	5.12

**NC(=O)[C@@]12C[C@@H](/N=C\c3ccccc3)CC[C@H]1COCN2**

conformer	shape	relative energy (kcal/mol)
1	H22-N1-C2-O3 -10°; N1-C2-C4-C5 -75°; C5-C6-N7-C8 -124°; N7-C8-C9-C10 -48°; C2 on C4 axial; N21 on C4 equatorial; N7 on C6 axial; C18 on C17 equatorial; C2 on C4 axial; C5 on C4 equatorial; C16 on C17 equatorial; hydrogen bond N1-H···N7 1.95 Å	0.00
2	H22-N1-C2-O3 16°; N1-C2-C4-C5 54°; C5-C6-N7-C8 -134°; N7-C8-C9-C10 142°; C2 on C4 axial; N21 on C4 equatorial; N7 on C6 axial; C18 on C17 equatorial; C2 on C4 axial; C5 on C4 equatorial; C16 on C17 equatorial	0.32
3	H22-N1-C2-O3 -144°; N1-C2-C4-C5 -96°; C5-C6-N7-C8 -87°; N7-C8-C9-C10 -74°; C2 on C4 axial; N21 on C4 equatorial; N7 on C6 axial; C18 on C17 equatorial; C2 on C4 axial; C5 on C4 equatorial; C16 on C17 equatorial; hydrogen bond N1-H···N7 2.22 Å	0.81
4	H22-N1-C2-O3 -144°; N1-C2-C4-C5 -92°; C5-C6-N7-C8 -86°; N7-C8-C9-C10 -72°; C2 on C4 axial; N21 on C4 equatorial; N7 on C6 axial; C18 on C17 equatorial; C2 on C4 axial; C5 on C4 equatorial; C16 on C17 equatorial; hydrogen bond N1-H···N7 2.15 Å	0.83
5	H22-N1-C2-O3 14°; N1-C2-C4-C5 60°; C5-C6-N7-C8 -136°; N7-C8-C9-C10 144°	3.07

**NC(=O)[C@@]12C[C@@H](O)CCNC[C@]1(S)C[C@@H]1C[C@H]1C2**

conformer	shape	relative energy (kcal/mol)
1	H19-N1-C2-O3 10°; N1-C2-C4-C5 7°; C5-C6-O7-H24 178°; C11-C12-S13-H32 -157°	0.00
2	H19-N1-C2-O3 -7°; N1-C2-C4-C5 -95°; C5-C6-O7-H24 -51°; C11-C12-S13-H32 44°	2.15
3	H19-N1-C2-O3 -6°; N1-C2-C4-C5 44°; C5-C6-O7-H24 174°; C11-C12-S13-H32 -166°	3.91
4	H19-N1-C2-O3 -167°; N1-C2-C4-C5 47°; C5-C6-O7-H24 75°; C11-C12-S13-H32 -167°	4.78
5	H19-N1-C2-O3 11°; N1-C2-C4-C5 -44°; C5-C6-O7-H24 66°; C11-C12-S13-H32 -159°	5.94

**NC(=O)[C@@]12C[C@@H](O)CCNC[C@]1(S)C[C@H]1C[C@H]1C2**

conformer	shape	relative energy (kcal/mol)
1	H19-N1-C2-O3 -2°; N1-C2-C4-C5 -75°; C5-C6-O7-H24 -57°; C11-C12-S13-H32 45°	0.00
2	H19-N1-C2-O3 -2°; N1-C2-C4-C5 -71°; C5-C6-O7-H24 175°; C11-C12-S13-H32 43°	0.46
3	H19-N1-C2-O3 -178°; N1-C2-C4-C5 106°; C5-C6-O7-H24 73°; C11-C12-S13-H32 53°; hydrogen bond O7-H···O3 1.92 Å	0.80
4	H19-N1-C2-O3 164°; N1-C2-C4-C5 69°; C5-C6-O7-H24 66°; C11-C12-S13-H32 -166°	3.08
5	H19-N1-C2-O3 11°; N1-C2-C4-C5 -30°; C5-C6-O7-H24 71°; C11-C12-S13-H32 -64°; hydrogen bond N1-H···O7 1.78 Å; hydrogen bond O7-H···N10 1.94 Å	3.27